Computed effects of one substituent (gas phase, 298.15 K, from a machine-learned potential, ±0.02 eV)

**Bond dissociation enthalpy**

substituent: molecule | product | bond dissociation enthalpy (eV)
acetamido: CC(=O)NC1CCN(O)C(=O)C1 | CC(=O)NC1C[CH]N(O)C(=O)C1 + [H] | 3.959
acetyl: CC(=O)C1CCN(O)C(=O)C1 | CC(=O)C1C[CH]N(O)C(=O)C1 + [H] | 3.961
phenyl: O=C1CC(c2ccccc2)CCN1O | O=C1CC(c2ccccc2)C[CH]N1O + [H] | 3.962
isopropyl: CC(C)C1CCN(O)C(=O)C1 | CC(C)C1C[CH]N(O)C(=O)C1 + [H] | 3.967
carbamoyl: NC(=O)C1CCN(O)C(=O)C1 | NC(=O)C1C[CH]N(O)C(=O)C1 + [H] | 3.968
mercapto: O=C1CC(S)CCN1O | O=C1CC(S)C[CH]N1O + [H] | 3.968
cyclopropyl: O=C1CC(C2CC2)CCN1O | O=C1CC(C2CC2)C[CH]N1O + [H] | 3.969
methyl: CC1CCN(O)C(=O)C1 | CC1C[CH]N(O)C(=O)C1 + [H] | 3.969
methoxycarbonyl: COC(=O)C1CCN(O)C(=O)C1 | COC(=O)C1C[CH]N(O)C(=O)C1 + [H] | 3.970
ethynyl: C#CC1CCN(O)C(=O)C1 | C#CC1C[CH]N(O)C(=O)C1 + [H] | 3.970
cyano: N#CC1CCN(O)C(=O)C1 | N#CC1C[CH]N(O)C(=O)C1 + [H] | 3.970
H: O=C1CCCCN1O | O=C1CCC[CH]N1O + [H] | 3.971
ethyl: CCC1CCN(O)C(=O)C1 | CCC1C[CH]N(O)C(=O)C1 + [H] | 3.971
benzyl: O=C1CC(Cc2ccccc2)CCN1O | O=C1CC(Cc2ccccc2)C[CH]N1O + [H] | 3.973
methylthio: CSC1CCN(O)C(=O)C1 | CSC1C[CH]N(O)C(=O)C1 + [H] | 3.973
trifluoromethyl: O=C1CC(C(F)(F)F)CCN1O | O=C1CC(C(F)(F)F)C[CH]N1O + [H] | 3.977
amino: NC1CCN(O)C(=O)C1 | NC1C[CH]N(O)C(=O)C1 + [H] | 3.980
nitro: O=C1CC([N+](=O)[O-])CCN1O | O=C1CC([N+](=O)[O-])C[CH]N1O + [H] | 3.992
hydroxy: O=C1CC(O)CCN1O | O=C1CC(O)C[CH]N1O + [H] | 4.002
fluoro: O=C1CC(F)CCN1O | O=C1CC(F)C[CH]N1O + [H] | 4.007

ethynyl: C#CCC(O)COC(C)=O | C#C[CH]C(O)COC(C)=O + [H] | 3.928
acetamido: CC(=O)NCC(O)COC(C)=O | CC(=O)N[CH]C(O)COC(C)=O + [H] | 4.059
dimethylamino: CC(=O)OCC(O)CN(C)C | CC(=O)OCC(O)[CH]N(C)C + [H] | 4.061
methylthio: CSCC(O)COC(C)=O | CS[CH]C(O)COC(C)=O + [H] | 4.068
mercapto: CC(=O)OCC(O)CS | CC(=O)OCC(O)[CH]S + [H] | 4.103
cyano: CC(=O)OCC(O)CC#N | CC(=O)OCC(O)[CH]C#N + [H] | 4.112
methoxycarbonyl: COC(=O)CC(O)COC(C)=O | COC(=O)[CH]C(O)COC(C)=O + [H] | 4.138
carboxy: CC(=O)OCC(O)CC(=O)O | CC(=O)OCC(O)[CH]C(=O)O + [H] | 4.161
hydroxy: CC(=O)OCC(O)CO | CC(=O)OCC(O)[CH]O + [H] | 4.175
aminomethyl: CC(=O)OCC(O)CCN | CC(=O)OCC(O)[CH]CN + [H] | 4.252
acetoxy: CC(=O)OCC(O)COC(C)=O | CC(=O)O[CH]C(O)COC(C)=O + [H] | 4.293
chloro: CC(=O)OCC(O)CCl | CC(=O)OCC(O)[CH]Cl + [H] | 4.299
methyl: CCC(O)COC(C)=O | C[CH]C(O)COC(C)=O + [H] | 4.345
bromo: CC(=O)OCC(O)CBr | CC(=O)OCC(O)[CH]Br + [H] | 4.346
ethyl: CCCC(O)COC(C)=O | CC[CH]C(O)COC(C)=O + [H] | 4.352
isopropyl: CC(=O)OCC(O)CC(C)C | CC(=O)OCC(O)[CH]C(C)C + [H] | 4.358
fluoro: CC(=O)OCC(O)CF | CC(=O)OCC(O)[CH]F + [H] | 4.372
hydroxymethyl: CC(=O)OCC(O)CCO | CC(=O)OCC(O)[CH]CO + [H] | 4.397
H: CC(=O)OCC(C)O | [CH2]C(O)COC(C)=O + [H] | 4.462
trifluoromethyl: CC(=O)OCC(O)CC(F)(F)F | CC(=O)OCC(O)[CH]C(F)(F)F + [H] | 4.470

**Deprotonation enthalpy**

substituent: molecule | product | deprotonation enthalpy (eV)
carbamoyl: N#CCC(O)CC(N)=O | N#CCC([O-])CC(N)=O | 14.957
nitro: N#CCC(O)C[N+](=O)[O-] | N#CCC([O-])C[N+](=O)[O-] | 15.034
hydroxymethyl: N#CCC(O)CCO | N#CCC([O-])CCO | 15.136
hydroxy: N#CCC(O)CO | N#CCC([O-])CO | 15.162
acetamido: CC(=O)NCC(O)CC#N | CC(=O)NCC([O-])CC#N | 15.192
formyl: N#CCC(O)CC=O | N#CCC([O-])CC=O | 15.313
dimethoxyphosphoryl: COP(=O)(CC(O)CC#N)OC | COP(=O)(CC([O-])CC#N)OC | 15.351
fluoro: N#CCC(O)CF | N#CCC([O-])CF | 15.402
phenyl: N#CCC(O)Cc1ccccc1 | N#CCC([O-])Cc1ccccc1 | 15.430
ethynyl: C#CCC(O)CC#N | C#CCC([O-])CC#N | 15.475
aminomethyl: N#CCC(O)CCN | N#CCC([O-])CCN | 15.519
vinyl: C=CCC(O)CC#N | C=CCC([O-])CC#N | 15.525
isopropyl: CC(C)CC(O)CC#N | CC(C)CC([O-])CC#N | 15.550
amino: N#CCC(O)CN | N#CCC([O-])CN | 15.553
cyclopropyl: N#CCC(O)CC1CC1 | N#CCC([O-])CC1CC1 | 15.582
ethyl: CCCC(O)CC#N | CCCC([O-])CC#N | 15.591
methyl: CCC(O)CC#N | CCC([O-])CC#N | 15.608
dimethylamino: CN(C)CC(O)CC#N | CN(C)CC([O-])CC#N | 15.610
methoxy: COCC(O)CC#N | COCC([O-])CC#N | 15.639
H: CC(O)CC#N | CC([O-])CC#N | 15.666